# Bonds broken and formed (calculated, isolated molecules, 298.15 K, bond dissociation enthalpies in kJ/mol, from a machine-learned potential, ±2 kJ/mol)

O=P(O)(O)OC=CF + hydrogen bromide (Br) → O=P(O)(O)OC=CBr + hydrogen fluoride (F): ΔH -33.7 kJ/mol
  broken: C-F in O=P(O)(O)OC=CF 513.6, Br-H in hydrogen bromide (Br) 364.7
  formed: C-Br in O=P(O)(O)OC=CBr 341.7, F-H in hydrogen fluoride (F) 570.3